## Conformers of C[S@@](=O)/C=N/C(=O)C[C@H]1CO1 (calculated, gas phase, atoms numbered as in the SMILES, hydrogens last, machine-learned potential, ±0.4 kJ/mol)

conformer: shape | energy above the lowest (kJ/mol)
- 1: C1-S2-C4-N5 87°; C4-N5-C6-O7 -67°; N5-C6-C8-C9 -98°; C6-C8-C9-C10 -38° | 0.0
- 2: C1-S2-C4-N5 73°; C4-N5-C6-O7 58°; N5-C6-C8-C9 -176°; C6-C8-C9-C10 95° | 3.8
- 3: C1-S2-C4-N5 80°; C4-N5-C6-O7 61°; N5-C6-C8-C9 -180°; C6-C8-C9-C10 96° | 3.9
- 4: C1-S2-C4-N5 42°; C4-N5-C6-O7 -51°; N5-C6-C8-C9 -176°; C6-C8-C9-C10 97° | 4.0
- 5: C1-S2-C4-N5 51°; C4-N5-C6-O7 50°; N5-C6-C8-C9 179°; C6-C8-C9-C10 94° | 4.1